## Calculated molecules in contact (isolated molecules, best geometry found, against the relaxed molecules far apart, from a machine-learned potential, ±0.4 kJ/mol)

| pair | interaction energy (kJ/mol) | closest contact |
| --- | --- | --- |
| N=CCCl with ethanol (CCO) | -29 | N···H 1.97 Å |